Conformers, computed (gas phase, atoms numbered as in the SMILES, hydrogens last, machine-learned potential, ±0.004 eV):

**C=COB(O)N1C[C@@](NN)(O[C@@H](O)c2nonc2N)C[C@H]1Br**

| conformer | shape | relative energy (eV) |
| --- | --- | --- |
| 1 | C1-C2-O3-B4 57°; C2-O3-B4-O5 2°; O3-B4-O5-H26 -1°; O3-B4-N6-C7 -179°; C7-C8-N9-N10 173°; hydrogen bond N19-H···O13 2.26 Å | 0.000 |
| 2 | C1-C2-O3-B4 -143°; C2-O3-B4-O5 -166°; O3-B4-O5-H26 3°; O3-B4-N6-C7 177°; C7-C8-N9-N10 -63° | 0.068 |
| 3 | C1-C2-O3-B4 -177°; C2-O3-B4-O5 5°; O3-B4-O5-H26 -165°; O3-B4-N6-C7 7°; C7-C8-N9-N10 -175° | 0.113 |
| 4 | C1-C2-O3-B4 144°; C2-O3-B4-O5 -14°; O3-B4-O5-H26 -6°; O3-B4-N6-C7 175°; C7-C8-N9-N10 -63° | 0.196 |
| 5 | C1-C2-O3-B4 157°; C2-O3-B4-O5 148°; O3-B4-O5-H26 165°; O3-B4-N6-C7 168°; C7-C8-N9-N10 -58° | 0.502 |

**C=COB(O)N1C[C@@](NN)(O[C@H](O)c2nonc2N)C[C@@H]1Br**

| conformer | shape | relative energy (eV) |
| --- | --- | --- |
| 1 | C1-C2-O3-B4 179°; C2-O3-B4-O5 -5°; O3-B4-O5-H26 154°; O3-B4-N6-C7 162°; C7-C8-N9-N10 176°; hydrogen bond O5-H···O13 2.13 Å | 0.000 |
| 2 | C1-C2-O3-B4 60°; C2-O3-B4-O5 -2°; O3-B4-O5-H26 6°; O3-B4-N6-C7 -164°; C7-C8-N9-N10 -179°; hydrogen bond N19-H···O13 2.19 Å | 0.072 |
| 3 | C1-C2-O3-B4 153°; C2-O3-B4-O5 152°; O3-B4-O5-H26 -6°; O3-B4-N6-C7 -23°; C7-C8-N9-N10 48° | 0.193 |
| 4 | C1-C2-O3-B4 -158°; C2-O3-B4-O5 -145°; O3-B4-O5-H26 -177°; O3-B4-N6-C7 3°; C7-C8-N9-N10 175° | 0.381 |
| 5 | C1-C2-O3-B4 -152°; C2-O3-B4-O5 -149°; O3-B4-O5-H26 -169°; O3-B4-N6-C7 -174°; C7-C8-N9-N10 60° | 0.421 |

**C=COB(O)c1ccc2c(c1)[C@@H](P(C)C)CN2**

| conformer | shape | relative energy (eV) |
| --- | --- | --- |
| 1 | C1-C2-O3-B4 176°; C2-O3-B4-O5 -2°; O3-B4-O5-H21 178°; O3-B4-C6-C7 173°; C10-C12-P13-C14 42° | 0.000 |
| 2 | C1-C2-O3-B4 177°; C2-O3-B4-O5 0°; O3-B4-O5-H21 178°; O3-B4-C6-C7 -6°; C10-C12-P13-C14 43° | 0.014 |
| 3 | C1-C2-O3-B4 -180°; C2-O3-B4-O5 0°; O3-B4-O5-H21 178°; O3-B4-C6-C7 -4°; C10-C12-P13-C14 70° | 0.040 |
| 4 | C1-C2-O3-B4 177°; C2-O3-B4-O5 1°; O3-B4-O5-H21 -180°; O3-B4-C6-C7 -180°; C10-C12-P13-C14 172° | 0.052 |